# Electron affinities of radicals (computed, gas phase, 298.15 K, machine-learned potential, ±0.6 kcal/mol)

radical: anion; electron affinity (kcal/mol)
- [NH]Cc1c[nH]c2cc(Cl)ccc12: [NH-]Cc1c[nH]c2cc(Cl)ccc12; 24.0
- [NH]Cc1ccc2ccc(C3CC3)nc2c1: [NH-]Cc1ccc2ccc(C3CC3)nc2c1; 29.2
- COC1[CH]C(=O)N(S)C1: COC1[CH-]C(=O)N(S)C1; 48.9
- COC1CC(=O)N([S])C1: COC1CC(=O)N([S-])C1; 50.3
- C#CC1[CH]C(=O)N(C#N)C1: C#CC1[CH-]C(=O)N(C#N)C1; 60.1
- CC(=O)[CH]OC(=O)C(O)S(C)(=O)=O: CC(=O)[CH-]OC(=O)C(O)S(C)(=O)=O; 61.0
- CC(=O)COC(=O)[C](O)S(C)(=O)=O: CC(=O)COC(=O)[C-](O)S(C)(=O)=O; 62.6
- NCC1=C[N]c2cc(Cl)ccc21: NCc1c[n-]c2cc(Cl)ccc12; 63.2
- [CH2]S(=O)(=O)C(O)C(=O)OCC(C)=O: [CH2-]S(=O)(=O)C(O)C(=O)OCC(C)=O; 68.1
- [CH2]C(=O)COC(=O)C(O)S(C)(=O)=O: [CH2-]C(=O)COC(=O)C(O)S(C)(=O)=O; 69.3
- CP(CC(F)F)c1ccc([N]C(=O)c2nnc3nn[nH]c3n2)cc1: CP(CC(F)F)c1ccc([N-]C(=O)c2nnc3nn[nH]c3n2)cc1; 80.9
- [NH]C(=O)SC1(C(F)F)CCCO1: [NH-]C(=O)SC1(C(F)F)CCCO1; 82.3
- [C]#CC1CC(=O)N(C#N)C1: [C-]#CC1CC(=O)N(C#N)C1; 85.9
- CP(CC(F)F)c1ccc(NC(=O)c2nnc3c(n2)[N]N=N3)cc1: CP(CC(F)F)c1ccc(NC(=O)c2nnc3nn[n-]c3n2)cc1; 112.2